## Conformers, computed (isolated molecules, atoms numbered as in the SMILES, hydrogens last, ±0.4 kJ/mol)

### C1CCN[C@H](OC[C@H]2C[C@@H]3CCCC[C@H]3CN2)CC1

conformer: shape | energy above the lowest (kJ/mol)
1: N4-C5-O6-C7 64°; C5-O6-C7-C8 -177°; O6-C7-C8-C9 179°; C7 on C8 axial; C11 on C10 equatorial; C14 on C15 equatorial; C9 on C10 equatorial; C16 on C15 equatorial | 0.00
2: N4-C5-O6-C7 65°; C5-O6-C7-C8 -175°; O6-C7-C8-C9 -59°; C7 on C8 axial; C11 on C10 equatorial; C14 on C15 equatorial; C9 on C10 equatorial; C16 on C15 equatorial | 8.65
3: N4-C5-O6-C7 62°; C5-O6-C7-C8 74°; O6-C7-C8-C9 53°; C7 on C8 axial; C11 on C10 equatorial; C14 on C15 equatorial; C9 on C10 equatorial; C16 on C15 equatorial | 9.99
4: N4-C5-O6-C7 157°; C5-O6-C7-C8 176°; O6-C7-C8-C9 -180°; C7 on C8 axial; C11 on C10 equatorial; C14 on C15 equatorial; C9 on C10 equatorial; C16 on C15 equatorial | 16.81
5: N4-C5-O6-C7 165°; C5-O6-C7-C8 -165°; O6-C7-C8-C9 61°; C7 on C8 axial; C11 on C10 equatorial; C14 on C15 equatorial; C9 on C10 equatorial; C16 on C15 equatorial | 21.61

### C1CCN[C@H](OC[C@@H]2C[C@H]3CCCC[C@H]3CN2)CC1

1: N4-C5-O6-C7 -61°; C5-O6-C7-C8 -158°; O6-C7-C8-C9 -178°; C7 on C8 equatorial; C11 on C10 axial; C14 on C15 equatorial; C9 on C10 equatorial; C16 on C15 axial | 0.00
2: N4-C5-O6-C7 165°; C5-O6-C7-C8 -170°; O6-C7-C8-C9 -178°; C7 on C8 equatorial; C11 on C10 axial; C14 on C15 equatorial; C9 on C10 equatorial; C16 on C15 axial | 1.14
3: N4-C5-O6-C7 61°; C5-O6-C7-C8 -116°; O6-C7-C8-C9 -65°; C7 on C8 equatorial; C11 on C10 axial; C14 on C15 equatorial; C9 on C10 equatorial; C16 on C15 axial | 2.32
4: N4-C5-O6-C7 86°; C5-O6-C7-C8 88°; O6-C7-C8-C9 -180°; C7 on C8 equatorial; C11 on C10 axial; C14 on C15 equatorial; C9 on C10 equatorial; C16 on C15 axial | 4.67
5: N4-C5-O6-C7 81°; C5-O6-C7-C8 179°; O6-C7-C8-C9 64°; C7 on C8 equatorial; C11 on C10 axial; C14 on C15 equatorial; C9 on C10 equatorial; C16 on C15 axial | 5.66

### CC[C@H]1CC[C@H](NC(=O)Nc2cscn2)[C@@H]1[C@H](O)c1ccn[nH]1

1: C1-C2-C3-C4 65°; C5-C6-N7-C8 165°; C6-N7-C8-O9 -1°; N7-C8-N10-C11 -174°; C8-N10-C11-C12 -3°; hydrogen bond O18-H···O9 1.87 Å | 0.00
2: C1-C2-C3-C4 -68°; C5-C6-N7-C8 147°; C6-N7-C8-O9 6°; N7-C8-N10-C11 -11°; C8-N10-C11-C12 -32°; hydrogen bond O18-H···O9 1.84 Å | 9.02
3: C1-C2-C3-C4 62°; C5-C6-N7-C8 150°; C6-N7-C8-O9 -2°; N7-C8-N10-C11 -170°; C8-N10-C11-C12 -11°; hydrogen bond O18-H···O9 1.87 Å | 11.94
4: C1-C2-C3-C4 -70°; C5-C6-N7-C8 140°; C6-N7-C8-O9 9°; N7-C8-N10-C11 -178°; C8-N10-C11-C12 -1°; hydrogen bond N23-H···O9 1.85 Å | 12.96
5: C1-C2-C3-C4 62°; C5-C6-N7-C8 91°; C6-N7-C8-O9 -15°; N7-C8-N10-C11 177°; C8-N10-C11-C12 -3° | 21.00

### CC[C@H]1CC[C@H](NC(=O)Nc2cscn2)[C@@H]1[C@@H](O)c1ccn[nH]1

1: C1-C2-C3-C4 64°; C5-C6-N7-C8 153°; C6-N7-C8-O9 -5°; N7-C8-N10-C11 -26°; C8-N10-C11-C12 -144°; hydrogen bond N7-H···N15 1.94 Å; hydrogen bond N23-H···O9 2.15 Å | 0.00
2: C1-C2-C3-C4 63°; C5-C6-N7-C8 72°; C6-N7-C8-O9 18°; N7-C8-N10-C11 -177°; C8-N10-C11-C12 -1°; hydrogen bond N7-H···O18 2.06 Å | 8.80
3: C1-C2-C3-C4 -65°; C5-C6-N7-C8 143°; C6-N7-C8-O9 -158°; N7-C8-N10-C11 173°; C8-N10-C11-C12 14°; hydrogen bond N10-H···O18 1.89 Å | 9.31
4: C1-C2-C3-C4 -68°; C5-C6-N7-C8 64°; C6-N7-C8-O9 10°; N7-C8-N10-C11 -176°; C8-N10-C11-C12 -1°; hydrogen bond N7-H···O18 2.08 Å | 13.98
5: C1-C2-C3-C4 62°; C5-C6-N7-C8 -57°; C6-N7-C8-O9 11°; N7-C8-N10-C11 179°; C8-N10-C11-C12 1° | 19.80

### CC[C@H]1CC[C@@H](NC(=O)Nc2cscn2)[C@H]1[C@@H](O)c1ccn[nH]1

1: C1-C2-C3-C4 68°; C5-C6-N7-C8 -142°; C6-N7-C8-O9 -7°; N7-C8-N10-C11 178°; C8-N10-C11-C12 2°; hydrogen bond N23-H···O9 1.82 Å | 0.00
2: C1-C2-C3-C4 64°; C5-C6-N7-C8 -89°; C6-N7-C8-O9 -18°; N7-C8-N10-C11 -2°; C8-N10-C11-C12 167°; hydrogen bond N7-H···N15 1.93 Å | 6.47
3: C1-C2-C3-C4 67°; C5-C6-N7-C8 168°; C6-N7-C8-O9 -5°; N7-C8-N10-C11 -6°; C8-N10-C11-C12 -173°; hydrogen bond N7-H···N15 1.94 Å; hydrogen bond N23-H···O9 2.13 Å | 12.71
4: C1-C2-C3-C4 170°; C5-C6-N7-C8 -167°; C6-N7-C8-O9 10°; N7-C8-N10-C11 167°; C8-N10-C11-C12 16° | 15.31

### CC(=O)Nc1ccc(S)cc1

1: C1-C2-N4-C5 177°; C2-N4-C5-C6 2°; C7-C8-S9-H18 -30° | 0.00
2: C1-C2-N4-C5 0°; C2-N4-C5-C6 2°; C7-C8-S9-H18 -144° | 16.28
3: C1-C2-N4-C5 -1°; C2-N4-C5-C6 -177°; C7-C8-S9-H18 145° | 16.46